## Reaction enthalpies from bond strengths, computed (gas phase, 298.15 K, bond dissociation enthalpies in kJ/mol, from a machine-learned potential, ±2 kJ/mol)

O=C(CCO)OCC(F)(F)F + methane (C) -> CCOC(=O)CCO + fluoroform (FC(F)F)
Broken: C-C in O=C(CCO)OCC(F)(F)F 402.6, C-H in methane (C) 438.0
Formed: C-C in CCOC(=O)CCO 379.1, C-H in fluoroform (FC(F)F) 446.1
ΔH = 840.6 - 825.2 = 15.4 kJ/mol

NC(CO)C(=O)OCC=O + water (O) -> formic acid (O=CO) + COC(=O)C(N)CO
Broken: C-C in NC(CO)C(=O)OCC=O 339.8, O-H in water (O) 496.4
Formed: C-O in formic acid (O=CO) 456.8, C-H in COC(=O)C(N)CO 417.2
ΔH = 836.2 - 874.0 = -37.8 kJ/mol

CC(=O)c1nc(N(C)C)cs1 + hydrogen peroxide (OO) -> CN(C)c1csc(C(=O)O)n1 + methanol (CO)
Broken: C-C in CC(=O)c1nc(N(C)C)cs1 369.7, O-O in hydrogen peroxide (OO) 209.5
Formed: C-O in CN(C)c1csc(C(=O)O)n1 460.1, C-O in methanol (CO) 384.1
ΔH = 579.2 - 844.2 = -265.0 kJ/mol

CC(C)(C)C1CCN(CN)CC1 + hydrogen chloride (Cl) -> CC(C)(C)C1(Cl)CCN(CN)CC1 + hydrogen ([H][H])
Broken: C-H in CC(C)(C)C1CCN(CN)CC1 408.1, Cl-H in hydrogen chloride (Cl) 431.1
Formed: C-Cl in CC(C)(C)C1(Cl)CCN(CN)CC1 352.0, H-H in hydrogen ([H][H]) 435.4
ΔH = 839.2 - 787.4 = 51.8 kJ/mol

CC(C)(CS(C)(=O)=O)S(C)(=O)=O + hydrogen sulfide (S) -> CS(=O)(=O)CS + CC(C)S(C)(=O)=O
Broken: C-C in CC(C)(CS(C)(=O)=O)S(C)(=O)=O 366.3, S-H in hydrogen sulfide (S) 380.5
Formed: C-S in CS(=O)(=O)CS 322.5, C-H in CC(C)S(C)(=O)=O 405.9
ΔH = 746.8 - 728.4 = 18.4 kJ/mol

C=C(C)CC(OC)OC + hydrogen bromide (Br) -> C=C(C)Br + COC(C)OC
Broken: C-C in C=C(C)CC(OC)OC 416.2, Br-H in hydrogen bromide (Br) 364.7
Formed: C-Br in C=C(C)Br 330.6, C-H in COC(C)OC 430.6
ΔH = 780.9 - 761.2 = 19.7 kJ/mol

COC(=O)c1cc(Cc2ccccc2)n[nH]1 + hydrogen fluoride (F) -> fluorobenzene (Fc1ccccc1) + COC(=O)c1cc(C)n[nH]1
Broken: C-C in COC(=O)c1cc(Cc2ccccc2)n[nH]1 389.9, F-H in hydrogen fluoride (F) 570.3
Formed: C-F in fluorobenzene (Fc1ccccc1) 529.5, C-H in COC(=O)c1cc(C)n[nH]1 385.8
ΔH = 960.2 - 915.3 = 44.9 kJ/mol